## Interaction energies, calculated (gas phase, molecules kept rigid in the shapes that they have in contact, zero with the same shapes far apart, ±0.4 kJ/mol)

### CP(C)C1CC1 and CO, P···H

| distance (Å) | energy (kJ/mol) |
| --- | --- |
| 2.08 | -12 |
| 2.28 | -22 |
| 2.48 | -25 |
| 2.68 | -23 |
| 2.88 | -21 |
| 3.18 | -16 |
| 3.48 | -12 |
| 3.98 | -7 |
| 4.48 | -4 |
| 5.48 | -2 |
| 6.48 | -1 |
| 8.48 | 0 |

### C=C(C)CBr and CN, C···N

| distance (Å) | energy (kJ/mol) |
| --- | --- |
| 2.93 | -7 |
| 3.13 | -13 |
| 3.33 | -15 |
| 3.53 | -14 |
| 3.73 | -12 |
| 4.03 | -9 |
| 4.33 | -7 |
| 4.83 | -4 |
| 5.33 | -2 |
| 6.33 | -1 |
| 7.33 | 0 |
| 9.33 | 0 |

### c1ccoc1 and [H][H], C···H

| distance (Å) | energy (kJ/mol) |
| --- | --- |
| 2.52 | -1 |
| 2.72 | -3 |
| 2.92 | -4 |
| 3.12 | -4 |
| 3.32 | -3 |
| 3.62 | -2 |
| 3.92 | -2 |
| 4.42 | -1 |
| 4.92 | -1 |
| 5.92 | 0 |
| 6.92 | 0 |
| 8.92 | 0 |

### C#C and BrBr, C···Br

| distance (Å) | energy (kJ/mol) |
| --- | --- |
| 2.73 | -5 |
| 2.93 | -11 |
| 3.13 | -13 |
| 3.33 | -12 |
| 3.53 | -11 |
| 3.83 | -8 |
| 4.13 | -6 |
| 4.63 | -3 |
| 5.13 | -2 |
| 6.13 | -1 |
| 7.13 | 0 |
| 9.13 | 0 |

### C[C@@](N)(O)CCl and CC, Cl···C

| distance (Å) | energy (kJ/mol) |
| --- | --- |
| 3.66 | -4 |
| 3.86 | -8 |
| 4.06 | -8 |
| 4.26 | -8 |
| 4.46 | -7 |
| 4.76 | -5 |
| 5.06 | -4 |
| 5.56 | -2 |
| 6.06 | -1 |
| 7.06 | 0 |
| 8.06 | 0 |
| 10.06 | 0 |

### N=C=NCF and Nc1ccccc1, C···C

| distance (Å) | energy (kJ/mol) |
| --- | --- |
| 2.89 | -17 |
| 3.09 | -30 |
| 3.29 | -33 |
| 3.49 | -31 |
| 3.69 | -27 |
| 3.99 | -21 |
| 4.29 | -16 |
| 4.79 | -10 |
| 5.29 | -6 |
| 6.29 | -3 |
| 7.29 | -1 |
| 9.29 | 0 |